Computed bonds broken and formed (isolated molecules, 298.15 K, bond dissociation enthalpies in kJ/mol, machine-learned potential, ±2 kJ/mol):

C#CC1CC(C(N)=O)OC1=O + chlorine, ClCl -> NC(=O)C1CC(Cl)C(=O)O1 + chloroacetylene, C#CCl: ΔH -43.5 kJ/mol
  broken: C-C in C#CC1CC(C(N)=O)OC1=O 486.0, Cl-Cl in chlorine, ClCl 242.0
  formed: C-Cl in NC(=O)C1CC(Cl)C(=O)O1 312.9, C-Cl in chloroacetylene, C#CCl 458.6